Heats of reaction, calculated (gas phase, 298.15 K, ±0.5 to 1 kcal/mol)

| reaction | type | reaction enthalpy (kcal/mol) | Gibbs energy of reaction (kcal/mol) |
| --- | --- | --- | --- |
| CS(=O)(=O)c1nc(C(N)=O)oc1[N+](=O)[O-] + water (O) ⇌ CS(=O)(=O)c1coc(C(N)=O)n1 + nitric acid (O[N+](=O)[O-]) | reverse of the nitration of the aromatic ring with nitric acid | 14.2 | 12.5 |
| Cc1nc(S(C)(=O)=O)co1 + formamide (NC=O) ⇌ CS(=O)(=O)c1coc(C(N)=O)n1 + methane (C) | reverse of the exchange of groups with methane | -2.9 | -0.2 |
| CS(=O)(=O)c1coc(C(=O)O)n1 + ammonia (N) ⇌ CS(=O)(=O)c1coc(C(N)=O)n1 + water (O) | reverse of the hydrolysis of the C(=O)-N bond | -6.2 | -6.6 |
| NC(=O)c1nc(S(=O)(=O)CCl)co1 + hydrogen chloride (Cl) ⇌ CS(=O)(=O)c1coc(C(N)=O)n1 + chlorine (ClCl) | reverse of the chlorination of a saturated carbon | 22.7 | 22.0 |
| CS(=O)(=O)c1nc(C(N)=O)oc1Cl + hydrogen chloride (Cl) ⇌ CS(=O)(=O)c1coc(C(N)=O)n1 + chlorine (ClCl) | reverse of the chlorination of the aromatic ring | 22.9 | 22.2 |
| ClC1OC2COCC3CCCCC32CS1 + hydrogen chloride (Cl) ⇌ C1CCC23CSCOC2COCC3C1 + chlorine (ClCl) | reverse of the chlorination of a saturated carbon | 30.8 | 30.3 |
| ClC12COCC3CCCCC31CSCO2 + hydrogen chloride (Cl) ⇌ C1CCC23CSCOC2COCC3C1 + chlorine (ClCl) | reverse of the chlorination of a saturated carbon | 26.7 | 26.0 |
| O=S1COC2COCC3CCCCC32C1 + water (O) ⇌ C1CCC23CSCOC2COCC3C1 + hydrogen peroxide (OO) | reverse of the oxidation of the sulfur atom with hydrogen peroxide | 48.8 | 47.4 |
| OC=COC(O)CCO ⇌ C=CC(O)OC=CO + water (O) | reverse of the addition of water to the C=C bond | 11.6 | 0.2 |
| CC(Br)C(O)OC=CO ⇌ C=CC(O)OC=CO + hydrogen bromide (Br) | reverse of the addition of hydrogen bromide to the C=C bond | 20.9 | 10.5 |
| C=CC(=O)OC=CO + hydrogen ([H][H]) ⇌ C=CC(O)OC=CO | reverse of the loss of hydrogen from the alcohol | -1.5 | 7.8 |
| C=CC(O)OC1CC=CCC1O ⇌ C=CC(O)OC=CO + 1,3-butadiene (C=CC=C) | reverse of the Diels-Alder reaction with 1,3-butadiene | 41.3 | 26.4 |
| C=CC(O)OCC(O)O ⇌ C=CC(O)OC=CO + water (O) | reverse of the addition of water to the C=C bond | 14.2 | 3.5 |
| ethylene (C=C) + CC(O)OC=CO ⇌ C=CC(O)OC=CO + methane (C) | reverse of the exchange of groups with methane | -2.6 | -1.7 |
| OC=COC(O)CCBr ⇌ C=CC(O)OC=CO + hydrogen bromide (Br) | reverse of the addition of hydrogen bromide to the C=C bond | 19.0 | 8.2 |
| OC=COC(O)C(Br)CBr ⇌ C=CC(O)OC=CO + bromine (BrBr) | reverse of the addition of bromine to the C=C bond | 28.0 | 16.4 |
| CC(C)(C)N1CCCC1O ⇌ CC(C)(C)N1C=CCC1 + water (O) | reverse of the addition of water to the C=C bond | 11.8 | 0.4 |
| CC(C)(C)N1CCC(Br)C1 ⇌ CC(C)(C)N1C=CCC1 + hydrogen bromide (Br) | reverse of the addition of hydrogen bromide to the C=C bond | 11.7 | 0.8 |
| CC(C)(C)N1CCC(Br)C1Br ⇌ CC(C)(C)N1C=CCC1 + bromine (BrBr) | reverse of the addition of bromine to the C=C bond | 33.7 | 22.6 |
| CC(C)(C)N1CCC(Cl)C1 ⇌ CC(C)(C)N1C=CCC1 + hydrogen chloride (Cl) | reverse of the addition of hydrogen chloride to the C=C bond | 10.0 | -0.4 |
| ethane (CC) + CC(C)N1C=CCC1 ⇌ CC(C)(C)N1C=CCC1 + methane (C) | reverse of the exchange of groups with methane | -4.8 | -3.4 |
| CC(C)(C)N1C=CCC1Cl + hydrogen chloride (Cl) ⇌ CC(C)(C)N1C=CCC1 + chlorine (ClCl) | reverse of the chlorination of a saturated carbon | 34.9 | 34.1 |
| CC(C)(CCl)N1C=CCC1 + hydrogen chloride (Cl) ⇌ CC(C)(C)N1C=CCC1 + chlorine (ClCl) | reverse of the chlorination of a saturated carbon | 28.0 | 27.5 |
| CC(C)(C)N1CCCC1 ⇌ CC(C)(C)N1C=CCC1 + hydrogen ([H][H]) | reverse of the hydrogenation of the C=C bond | 23.2 | 15.0 |
| CCc1ncccn1 + formic acid (O=CO) ⇌ O=C(O)Cc1ncccn1 + methane (C) | reverse of the exchange of groups with methane | -8.1 | -5.5 |
| acetic acid (CC(=O)O) + Cc1ncccn1 ⇌ O=C(O)Cc1ncccn1 + methane (C) | reverse of the exchange of groups with methane | -0.6 | 3.1 |
| Cc1ncccn1 + carbon dioxide (O=C=O) ⇌ O=C(O)Cc1ncccn1 | reverse of the loss of carbon dioxide | 8.5 | 20.1 |
| O=C(O)Cc1nccc([N+](=O)[O-])n1 + water (O) ⇌ O=C(O)Cc1ncccn1 + nitric acid (O[N+](=O)[O-]) | reverse of the nitration of the aromatic ring with nitric acid | 26.5 | 25.6 |
| O=C(O)Cc1ncc([N+](=O)[O-])cn1 + water (O) ⇌ O=C(O)Cc1ncccn1 + nitric acid (O[N+](=O)[O-]) | reverse of the nitration of the aromatic ring with nitric acid | 25.9 | 25.2 |
| CNC(=O)Cc1ncccn1 + water (O) ⇌ O=C(O)Cc1ncccn1 + methylamine (CN) | reverse of the condensation of the acid with methylamine | 8.2 | 8.0 |
| O=C(O)Cc1nccc(Cl)n1 + hydrogen chloride (Cl) ⇌ O=C(O)Cc1ncccn1 + chlorine (ClCl) | reverse of the chlorination of the aromatic ring | 30.5 | 30.5 |
| O=C(O)C(Cl)c1ncccn1 + hydrogen chloride (Cl) ⇌ O=C(O)Cc1ncccn1 + chlorine (ClCl) | reverse of the chlorination of a saturated carbon | 23.5 | 22.8 |
| CNS(=O)(=O)CCO + methyl acetate (COC(C)=O) ⇌ COC(=O)CNS(=O)(=O)CCO + methane (C) | reverse of the exchange of groups with methane | -2.7 | 0.9 |
| methanol (CO) + O=C(O)CNS(=O)(=O)CCO ⇌ COC(=O)CNS(=O)(=O)CCO + water (O) | reverse of the hydrolysis of the C(=O)-O bond | -4.8 | -3.4 |
| COC(=O)CNS(=O)(=O)C(Cl)CO + hydrogen chloride (Cl) ⇌ COC(=O)CNS(=O)(=O)CCO + chlorine (ClCl) | reverse of the chlorination of a saturated carbon | 25.7 | 25.3 |
| COC(=O)CNS(=O)(=O)CC(O)Cl + hydrogen chloride (Cl) ⇌ COC(=O)CNS(=O)(=O)CCO + chlorine (ClCl) | reverse of the chlorination of a saturated carbon | 31.3 | 31.0 |
| C=CS(=O)(=O)NCC(=O)OC + water (O) ⇌ COC(=O)CNS(=O)(=O)CCO | reverse of the loss of water | -12.3 | -0.6 |
| COC(=O)CNS(=O)(=O)CC=O + hydrogen ([H][H]) ⇌ COC(=O)CNS(=O)(=O)CCO | reverse of the loss of hydrogen from the alcohol | -20.2 | -11.3 |
| CCNS(=O)(=O)CCO + methyl formate (COC=O) ⇌ COC(=O)CNS(=O)(=O)CCO + methane (C) | reverse of the exchange of groups with methane | -8.0 | -5.4 |
| CC(=O)Cc1cc(-c2cccs2)ccc1[N+](=O)[O-] + water (O) ⇌ CC(=O)Cc1cccc(-c2cccs2)c1 + nitric acid (O[N+](=O)[O-]) | reverse of the nitration of the aromatic ring with nitric acid | 29.4 | 27.4 |
| COC(C)(O)Cc1cccc(-c2cccs2)c1 ⇌ CC(=O)Cc1cccc(-c2cccs2)c1 + methanol (CO) | reverse of the addition of methanol to the carbonyl group | 10.4 | -3.7 |
| CC(=O)Cc1cccc(-c2ccc(Cl)s2)c1 + hydrogen chloride (Cl) ⇌ CC(=O)Cc1cccc(-c2cccs2)c1 + chlorine (ClCl) | reverse of the chlorination of the aromatic ring | 25.2 | 24.8 |
| O=C(CCl)Cc1cccc(-c2cccs2)c1 + hydrogen chloride (Cl) ⇌ CC(=O)Cc1cccc(-c2cccs2)c1 + chlorine (ClCl) | reverse of the chlorination of a saturated carbon | 25.3 | 24.2 |
| CC(=O)Cc1cccc(-c2cc([N+](=O)[O-])cs2)c1 + water (O) ⇌ CC(=O)Cc1cccc(-c2cccs2)c1 + nitric acid (O[N+](=O)[O-]) | reverse of the nitration of the aromatic ring with nitric acid | 28.8 | 27.3 |
| CC(=O)Cc1cc(Cl)cc(-c2cccs2)c1 + hydrogen chloride (Cl) ⇌ CC(=O)Cc1cccc(-c2cccs2)c1 + chlorine (ClCl) | reverse of the chlorination of the aromatic ring | 29.2 | 28.8 |
| CC(O)(O)Cc1cccc(-c2cccs2)c1 ⇌ CC(=O)Cc1cccc(-c2cccs2)c1 + water (O) | reverse of the hydration of the carbonyl group | 6.9 | -5.5 |
| CC(O)(C#N)Cc1cccc(-c2cccs2)c1 ⇌ CC(=O)Cc1cccc(-c2cccs2)c1 + hydrogen cyanide (C#N) | reverse of the addition of hydrogen cyanide to the carbonyl group | 12.5 | 0.3 |
| chloroethane (CCCl) + CN(C=O)CS ⇌ CN(CS)C(=O)CCl + methane (C) | reverse of the exchange of groups with methane | -2.6 | -0.6 |
| CN(CS)C(=O)CO + hydrogen chloride (Cl) ⇌ CN(CS)C(=O)CCl + water (O) | reverse of the exchange of chlorine for hydroxyl | -0.7 | -1.6 |
| CNCS + O=C(O)CCl ⇌ CN(CS)C(=O)CCl + water (O) | reverse of the hydrolysis of the C(=O)-N bond | -7.0 | -5.3 |
| CN(CS)C(=O)C(Cl)Cl + hydrogen chloride (Cl) ⇌ CN(CS)C(=O)CCl + chlorine (ClCl) | reverse of the chlorination of a saturated carbon | 24.5 | 23.5 |
| CC(=O)N(C)CS + chloromethane (CCl) ⇌ CN(CS)C(=O)CCl + methane (C) | reverse of the exchange of groups with methane | -0.2 | 1.1 |
| CN(C(=O)CCl)C(S)Cl + hydrogen chloride (Cl) ⇌ CN(CS)C(=O)CCl + chlorine (ClCl) | reverse of the chlorination of a saturated carbon | 25.9 | 25.4 |
| CP(C)(=O)CN + hydrogen bromide (Br) ⇌ CP(C)(=O)CBr + ammonia (N) | reverse of the exchange of bromine for amino | -5.1 | -5.7 |
| CP(C)(=O)C(Cl)Br + hydrogen chloride (Cl) ⇌ CP(C)(=O)CBr + chlorine (ClCl) | reverse of the chlorination of a saturated carbon | 23.1 | 22.5 |
| CP(C)(=O)CCl + hydrogen bromide (Br) ⇌ CP(C)(=O)CBr + hydrogen chloride (Cl) | reverse of the exchange of bromine for chlorine | -2.8 | -2.8 |
| CP(=O)(CCl)CBr + hydrogen chloride (Cl) ⇌ CP(C)(=O)CBr + chlorine (ClCl) | reverse of the chlorination of a saturated carbon | 22.7 | 22.0 |
| CC(=O)OC1CCCC(C(C)CCl)C1 + hydrogen chloride (Cl) ⇌ CC(=O)OC1CCCC(C(C)C)C1 + chlorine (ClCl) | reverse of the chlorination of a saturated carbon | 29.2 | 28.4 |
| ethane (CC) + CCC1CCCC(OC(C)=O)C1 ⇌ CC(=O)OC1CCCC(C(C)C)C1 + methane (C) | reverse of the exchange of groups with methane | -3.0 | -1.8 |
| CC(=O)OC1CC(Cl)CC(C(C)C)C1 + hydrogen chloride (Cl) ⇌ CC(=O)OC1CCCC(C(C)C)C1 + chlorine (ClCl) | reverse of the chlorination of a saturated carbon | 31.3 | 30.7 |
| acetic acid (CC(=O)O) + CC(C)C1CCCC(O)C1 ⇌ CC(=O)OC1CCCC(C(C)C)C1 + water (O) | reverse of the hydrolysis of the C(=O)-O bond | -4.5 | -3.0 |
| COC(O)(CC(=O)O)C(Cl)Oc1ccccc1 + hydrogen chloride (Cl) ⇌ COC(O)(COc1ccccc1)CC(=O)O + chlorine (ClCl) | reverse of the chlorination of a saturated carbon | 29.3 | 28.7 |
| CCOc1ccccc1 + COC(O)CC(=O)O ⇌ COC(O)(COc1ccccc1)CC(=O)O + methane (C) | reverse of the exchange of groups with methane | -3.0 | 0.6 |
| propionic acid (CCC(=O)O) + COC(O)COc1ccccc1 ⇌ COC(O)(COc1ccccc1)CC(=O)O + methane (C) | reverse of the exchange of groups with methane | -5.4 | -1.5 |
| O=C(O)CC(O)(COc1ccccc1)OCCl + hydrogen chloride (Cl) ⇌ COC(O)(COc1ccccc1)CC(=O)O + chlorine (ClCl) | reverse of the chlorination of a saturated carbon | 33.8 | 33.3 |
| COC(=O)CC(O)(COc1ccccc1)OC + water (O) ⇌ COC(O)(COc1ccccc1)CC(=O)O + methanol (CO) | reverse of the esterification with methanol | 8.0 | 6.8 |
| CNC(=O)CC(O)(COc1ccccc1)OC + water (O) ⇌ COC(O)(COc1ccccc1)CC(=O)O + methylamine (CN) | reverse of the condensation of the acid with methylamine | 11.5 | 10.8 |
| COC(O)(COc1ccccc1[N+](=O)[O-])CC(=O)O + water (O) ⇌ COC(O)(COc1ccccc1)CC(=O)O + nitric acid (O[N+](=O)[O-]) | reverse of the nitration of the aromatic ring with nitric acid | 27.4 | 26.0 |
| COC(O)(COc1ccccc1Cl)CC(=O)O + hydrogen chloride (Cl) ⇌ COC(O)(COc1ccccc1)CC(=O)O + chlorine (ClCl) | reverse of the chlorination of the aromatic ring | 29.4 | 28.8 |
| N#CC(Cl)Nc1cccc(Cl)c1 + hydrogen chloride (Cl) ⇌ N#CCNc1cccc(Cl)c1 + chlorine (ClCl) | reverse of the chlorination of a saturated carbon | 27.0 | 26.5 |
| N#CCNc1cc(Cl)ccc1Cl + hydrogen chloride (Cl) ⇌ N#CCNc1cccc(Cl)c1 + chlorine (ClCl) | reverse of the chlorination of the aromatic ring | 29.7 | 29.1 |
| N#CCNc1ccc([N+](=O)[O-])c(Cl)c1 + water (O) ⇌ N#CCNc1cccc(Cl)c1 + nitric acid (O[N+](=O)[O-]) | reverse of the nitration of the aromatic ring with nitric acid | 23.7 | 22.3 |
| NC(=O)CNc1cccc(Cl)c1 ⇌ N#CCNc1cccc(Cl)c1 + water (O) | reverse of the addition of water to the C≡N bond | 22.3 | 10.7 |
| N#CCNc1cc(Cl)cc([N+](=O)[O-])c1 + water (O) ⇌ N#CCNc1cccc(Cl)c1 + nitric acid (O[N+](=O)[O-]) | reverse of the nitration of the aromatic ring with nitric acid | 28.8 | 27.4 |
| acetonitrile (CC#N) + CNc1cccc(Cl)c1 ⇌ N#CCNc1cccc(Cl)c1 + methane (C) | reverse of the exchange of groups with methane | 1.1 | 2.5 |
| N#CCNc1ccc(Cl)c(Cl)c1 + hydrogen chloride (Cl) ⇌ N#CCNc1cccc(Cl)c1 + chlorine (ClCl) | reverse of the chlorination of the aromatic ring | 26.7 | 26.0 |
| hydrogen cyanide (C#N) + CCNc1cccc(Cl)c1 ⇌ N#CCNc1cccc(Cl)c1 + methane (C) | reverse of the exchange of groups with methane | -5.2 | -4.5 |